Computed conformers (gas phase, atoms numbered as in the SMILES, hydrogens last, ±0.4 kJ/mol):

**C1CNC[C@@H]2CC[C@@H](CC3CCOCC3)C[C@@H]2C1**

| conformer | shape | relative energy (kJ/mol) |
| --- | --- | --- |
| 1 | C7-C8-C9-C10 -179°; C8-C9-C10-C11 57°; C4 on C5 equatorial; C9 on C8 equatorial; C18 on C17 axial; C9 on C10 equatorial | 0.00 |
| 2 | C7-C8-C9-C10 -178°; C8-C9-C10-C11 141°; C4 on C5 equatorial; C9 on C8 equatorial; C18 on C17 axial; C9 on C10 equatorial | 8.89 |
| 3 | C7-C8-C9-C10 -96°; C8-C9-C10-C11 -70°; C4 on C5 equatorial; C9 on C8 equatorial; C18 on C17 axial; C9 on C10 equatorial | 11.45 |
| 4 | C7-C8-C9-C10 42°; C8-C9-C10-C11 63°; C4 on C5 equatorial; C9 on C8 equatorial; C18 on C17 axial; C9 on C10 equatorial | 13.34 |
| 5 | C7-C8-C9-C10 -88°; C8-C9-C10-C11 -72°; C4 on C5 equatorial; C9 on C8 equatorial; C18 on C17 axial; C9 on C10 axial | 26.54 |

**C1CNC[C@@H]2CC[C@H](CC3CCOCC3)C[C@@H]2C1**

| conformer | shape | relative energy (kJ/mol) |
| --- | --- | --- |
| 1 | C7-C8-C9-C10 -51°; C8-C9-C10-C11 -50°; C4 on C5 axial; C9 on C8 equatorial; C18 on C17 equatorial; C9 on C10 equatorial | 0.00 |
| 2 | C7-C8-C9-C10 179°; C8-C9-C10-C11 -176° | 3.23 |
| 3 | C7-C8-C9-C10 -179°; C8-C9-C10-C11 -56° | 3.71 |
| 4 | C7-C8-C9-C10 57°; C8-C9-C10-C11 -175° | 9.26 |
| 5 | C7-C8-C9-C10 60°; C8-C9-C10-C11 -88° | 10.44 |